Tautomers (computed, isolated molecules, 298.15 K, machine-learned potential, ±3 kJ/mol)

tautomer A	tautomer B	ΔH (A to B) (kJ/mol)	ΔG (A to B) (kJ/mol)	B at equilibrium (%)
C=C(O)C[Si](C)(C)C1(C)CCCCS1	CC(=O)C[Si](C)(C)C1(C)CCCCS1	-56	-58	>99
CC(O)=C[Si](C)(C)C1(C)CCCCS1	CC(=O)C[Si](C)(C)C1(C)CCCCS1	-52	-51	>99